# Calculated enthalpies of homolysis of NC(=O)c1cscc1C(F)(F)F (isolated molecules, 298.15 K, machine-learned potential, ±0.5 kcal/mol)

| bond | radicals formed | enthalpy of homolysis (kcal/mol) |
| --- | --- | --- |
| C-F | NC(=O)c1cscc1[C](F)F + [F] | 121.7 |
| C-H | NC(=O)c1[c]scc1C(F)(F)F + [H] | 119.4 |
| C-H | NC(=O)c1cs[c]c1C(F)(F)F + [H] | 119.0 |
| N-H | [NH]C(=O)c1cscc1C(F)(F)F + [H] | 111.8 |
| C-C | NC(=O)c1[c]csc1 + F[C](F)F | 109.8 |
| C-C | N[C]=O + FC(F)(F)c1[c]csc1 | 102.6 |
| C-N | [NH2] + O=[C]c1cscc1C(F)(F)F | 99.0 |